## Calculated enthalpies of isomers of C10H20N2O (gas phase, 298.15 K, from a machine-learned potential, ±0.01 eV)

isomer: enthalpy above the lowest of these (eV)
CCO/C=C(/NC)[C@@H]1CCCCN1: 0.000
CCO/C=C(\NC)[C@@H]1CCCCN1: 0.055